Reaction thermochemistry, calculated (isolated molecules, 298.15 K, ±1 kcal/mol)

reaction                                                                                                                         type                                                            reaction enthalpy (kcal/mol)  Gibbs energy of reaction (kcal/mol)
CN(C)c1cc(C=O)nc(NN)c1 + hydrogen ([H][H]) → CN(C)c1cc(CO)nc(NN)c1                                                               reverse of the loss of hydrogen from the alcohol                -16.5                         -7.7
CN(CCl)c1cc(CO)nc(NN)c1 + hydrogen chloride (Cl) → CN(C)c1cc(CO)nc(NN)c1 + chlorine (ClCl)                                       reverse of the chlorination of a saturated carbon               32.0                          31.1
CN(C)c1cc(CO)nc(NN)c1[N+](=O)[O-] + water (O) → CN(C)c1cc(CO)nc(NN)c1 + nitric acid (O[N+](=O)[O-])                              reverse of the nitration of the aromatic ring with nitric acid  25.3                          23.2
CN(C)c1cc(CO)nc(NN)c1Cl + hydrogen chloride (Cl) → CN(C)c1cc(CO)nc(NN)c1 + chlorine (ClCl)                                       reverse of the chlorination of the aromatic ring                25.7                          24.5
CN(C)c1cc(NC(=O)n2cccn2)cc2ccc(Cl)cc12 + hydrogen chloride (Cl) → CN(C)c1cc(NC(=O)n2cccn2)cc2ccccc12 + chlorine (ClCl)           reverse of the chlorination of the aromatic ring                29.7                          29.2
CN(C)c1cc(NC(=O)n2ccc([N+](=O)[O-])n2)cc2ccccc12 + water (O) → CN(C)c1cc(NC(=O)n2cccn2)cc2ccccc12 + nitric acid (O[N+](=O)[O-])  reverse of the nitration of the aromatic ring with nitric acid  25.3                          23.5
CN(C)c1cc(NC(=O)n2cccn2)cc2cccc(Cl)c12 + hydrogen chloride (Cl) → CN(C)c1cc(NC(=O)n2cccn2)cc2ccccc12 + chlorine (ClCl)           reverse of the chlorination of the aromatic ring                23.0                          22.2
CN(C)c1cc(N)cc2ccccc12 + O=C(O)n1cccn1 → CN(C)c1cc(NC(=O)n2cccn2)cc2ccccc12 + water (O)                                          reverse of the hydrolysis of the C(=O)-N bond                   -6.6                          -4.7
CN(C)c1cc([Si](C)(C)C)c2ccc(Cl)cc2n1 + hydrogen chloride (Cl) → CN(C)c1cc([Si](C)(C)C)c2ccccc2n1 + chlorine (ClCl)               reverse of the chlorination of the aromatic ring                29.9                          29.5
CN(C)c1cc([Si](C)(C)C)c2c(Cl)cccc2n1 + hydrogen chloride (Cl) → CN(C)c1cc([Si](C)(C)C)c2ccccc2n1 + chlorine (ClCl)               reverse of the chlorination of the aromatic ring                23.7                          22.6
CN(CCl)c1cc([Si](C)(C)C)c2ccccc2n1 + hydrogen chloride (Cl) → CN(C)c1cc([Si](C)(C)C)c2ccccc2n1 + chlorine (ClCl)                 reverse of the chlorination of a saturated carbon               33.0                          31.8
CN(C)c1cc([Si](C)(C)CCl)c2ccccc2n1 + hydrogen chloride (Cl) → CN(C)c1cc([Si](C)(C)C)c2ccccc2n1 + chlorine (ClCl)                 reverse of the chlorination of a saturated carbon               25.6                          24.9